Enthalpies of isomers (computed, gas phase, 298.15 K):

**C14H22N4O3 (±0.3 kcal/mol)**

{"isomer": "CC(=O)N[C@]1(C#N)NCC[C@H]1CC1([N+](=O)[O-])CCCCC1", "delta_h_relative_to_the_lowest_isomer_listed_kcal_per_mol": 0.0}
{"isomer": "CC(=O)N[C@]1(C#N)NCC[C@@H]1CC1([N+](=O)[O-])CCCCC1", "delta_h_relative_to_the_lowest_isomer_listed_kcal_per_mol": 1.1}

**C6H9ClN2OS (±0.5 kcal/mol)**

{"isomer": "CSc1[nH]c(O)c(Cl)c1CN", "delta_h_relative_to_the_lowest_isomer_listed_kcal_per_mol": 0.0}
{"isomer": "CN[C@H](CO)c1nc(Cl)cs1", "delta_h_relative_to_the_lowest_isomer_listed_kcal_per_mol": 1.5}
{"isomer": "CN(C#N)[C@H]1OC[C@H](Cl)CS1", "delta_h_relative_to_the_lowest_isomer_listed_kcal_per_mol": 15.1}
{"isomer": "CCOc1csc(Cl)c1NN", "delta_h_relative_to_the_lowest_isomer_listed_kcal_per_mol": 31.2}
{"isomer": "O/N=C/N[C@]12C[C@H]1C[C@H](Cl)S2", "delta_h_relative_to_the_lowest_isomer_listed_kcal_per_mol": 46.1}

**C12H22N2S (±0.2 kcal/mol)**

{"isomer": "C1CCC[C@H]2[C@H](CC1)CN[C@H]1CSN[C@@H]21", "delta_h_relative_to_the_lowest_isomer_listed_kcal_per_mol": 0.0}
{"isomer": "C1CCC[C@H]2[C@H](CC1)CN[C@@H]1CSN[C@H]21", "delta_h_relative_to_the_lowest_isomer_listed_kcal_per_mol": 1.2}
{"isomer": "C1CCC[C@H]2[C@H](CC1)CN[C@H]1CSN[C@H]21", "delta_h_relative_to_the_lowest_isomer_listed_kcal_per_mol": 1.3}
{"isomer": "C1CCC[C@H]2[C@@H](CC1)CN[C@H]1CSN[C@H]21", "delta_h_relative_to_the_lowest_isomer_listed_kcal_per_mol": 1.6}

**C18H22N2O (±0.3 kcal/mol)**

{"isomer": "N#Cc1cccc(C=O)c1CC[C@H]1C[C@@H]2CCCCN[C@@H]21", "delta_h_relative_to_the_lowest_isomer_listed_kcal_per_mol": 0.0}
{"isomer": "N#Cc1cccc(C=O)c1CC[C@H]1C[C@H]2CCCCN[C@@H]12", "delta_h_relative_to_the_lowest_isomer_listed_kcal_per_mol": 0.1}
{"isomer": "N#Cc1cccc(C=O)c1CC[C@H]1C[C@H]2CCCCN[C@H]12", "delta_h_relative_to_the_lowest_isomer_listed_kcal_per_mol": 2.2}
{"isomer": "N#Cc1cccc(C=O)c1CC[C@H]1C[C@@H]2CCCCN[C@H]21", "delta_h_relative_to_the_lowest_isomer_listed_kcal_per_mol": 3.3}

**C7H13NS (±0.19 kcal/mol)**

{"isomer": "C1CSC[C@H]2NC[C@H]2C1", "delta_h_relative_to_the_lowest_isomer_listed_kcal_per_mol": 0.0}
{"isomer": "C1CSC[C@H]2NC[C@@H]2C1", "delta_h_relative_to_the_lowest_isomer_listed_kcal_per_mol": 2.4}

**C11H11NO2 (±0.2 kcal/mol)**

{"isomer": "COC(=O)/C=C/C=N/c1ccccc1", "delta_h_relative_to_the_lowest_isomer_listed_kcal_per_mol": 0.0}
{"isomer": "COC(=O)/C=C\\C=N\\c1ccccc1", "delta_h_relative_to_the_lowest_isomer_listed_kcal_per_mol": 0.8}
{"isomer": "COC(=O)/C=C/C=N\\c1ccccc1", "delta_h_relative_to_the_lowest_isomer_listed_kcal_per_mol": 2.7}
{"isomer": "COC(=O)/C=C\\C=N/c1ccccc1", "delta_h_relative_to_the_lowest_isomer_listed_kcal_per_mol": 4.4}

**C12H21N (±0.2 kcal/mol)**

{"isomer": "C1CC[C@H]2CC[C@@H]3CCC[C@]23NC1", "delta_h_relative_to_the_lowest_isomer_listed_kcal_per_mol": 0.0}
{"isomer": "C1CC[C@H]2CC[C@H]3CCC[C@@]23NC1", "delta_h_relative_to_the_lowest_isomer_listed_kcal_per_mol": 1.5}
{"isomer": "C1CC[C@H]2CC[C@H]3CCC[C@]23NC1", "delta_h_relative_to_the_lowest_isomer_listed_kcal_per_mol": 11.0}
{"isomer": "C1CC[C@H]2CC[C@@H]3CCC[C@@]23NC1", "delta_h_relative_to_the_lowest_isomer_listed_kcal_per_mol": 21.0}

**C20H23NO (±0.3 kcal/mol)**

{"isomer": "O=C(NC1C[C@H]2CCCC[C@@H]2C1)c1cccc2ccccc12", "delta_h_relative_to_the_lowest_isomer_listed_kcal_per_mol": 0.0}
{"isomer": "O=C(N[C@@H]1C[C@@H]2CCCC[C@@H]2C1)c1cccc2ccccc12", "delta_h_relative_to_the_lowest_isomer_listed_kcal_per_mol": 0.9}
{"isomer": "O=C(N[C@H]1C[C@@H]2CCCC[C@@H]2C1)c1cccc2ccccc12", "delta_h_relative_to_the_lowest_isomer_listed_kcal_per_mol": 1.3}